## Bond lengths and angles (computed, isolated molecules, atoms numbered as in the SMILES, hydrogens last)

### C=C(/C=C/CC(C)=O)N(C)C

| bond | length (Å) |
| --- | --- |
| C1=C2 | 1.347 |
| C2-C3 | 1.470 |
| C3=C4 | 1.337 |
| C4-C5 | 1.500 |
| C5-C6 | 1.521 |
| C6-C7 | 1.506 |
| C6=O8 | 1.210 |
| C2-N9 | 1.406 |
| N9-C10 | 1.459 |
| N9-C11 | 1.448 |

| angle | value (degrees) |
| --- | --- |
| C1-C2-C3 | 118.9 |
| C1-C2-N9 | 124.0 |
| C3-C2-N9 | 116.9 |
| C2-C3-C4 | 125.4 |
| C3-C4-C5 | 123.9 |
| C4-C5-C6 | 109.2 |
| C5-C6-C7 | 116.4 |
| C5-C6-O8 | 121.2 |
| C7-C6-O8 | 122.4 |
| C2-N9-C10 | 114.7 |
| C2-N9-C11 | 115.4 |
| C10-N9-C11 | 110.4 |

### C=C(/C=C\CC(C)=O)N(C)C

| bond | length (Å) |
| --- | --- |
| C1=C2 | 1.348 |
| C2-C3 | 1.479 |
| C3=C4 | 1.341 |
| C4-C5 | 1.502 |
| C5-C6 | 1.522 |
| C6-C7 | 1.506 |
| C6=O8 | 1.210 |
| C2-N9 | 1.403 |
| N9-C10 | 1.447 |
| N9-C11 | 1.458 |

| angle | value (degrees) |
| --- | --- |
| C1-C2-C3 | 118.0 |
| C1-C2-N9 | 123.7 |
| C3-C2-N9 | 118.2 |
| C2-C3-C4 | 128.8 |
| C3-C4-C5 | 127.9 |
| C4-C5-C6 | 107.8 |
| C5-C6-C7 | 115.8 |
| C5-C6-O8 | 121.6 |
| C7-C6-O8 | 122.6 |
| C2-N9-C10 | 115.6 |
| C2-N9-C11 | 115.0 |
| C10-N9-C11 | 111.3 |

### C=Cc1cccc(CCC=O)c1

| bond | length (Å) |
| --- | --- |
| C1=C2 | 1.336 |
| C2-C3 | 1.469 |
| C3:C4 | 1.396 |
| C4:C5 | 1.390 |
| C5:C6 | 1.388 |
| C6:C7 | 1.398 |
| C7-C8 | 1.506 |
| C8-C9 | 1.526 |
| C9-C10 | 1.504 |
| C10=O11 | 1.207 |
| C7:C12 | 1.390 |
| C12:C3 | 1.399 |

| angle | value (degrees) |
| --- | --- |
| C1-C2-C3 | 126.0 |
| C2-C3-C4 | 119.2 |
| C2-C3-C12 | 122.2 |
| C4-C3-C12 | 118.6 |
| C3-C4-C5 | 120.6 |
| C4-C5-C6 | 120.0 |
| C5-C6-C7 | 120.4 |
| C6-C7-C8 | 120.0 |
| C6-C7-C12 | 119.0 |
| C8-C7-C12 | 121.0 |
| C7-C8-C9 | 112.1 |
| C8-C9-C10 | 114.1 |
| C9-C10-O11 | 124.5 |
| C7-C12-C3 | 121.3 |

### C=C(C)C[C@@H](C(=O)O)C(C)C

| bond | length (Å) |
| --- | --- |
| C1=C2 | 1.335 |
| C2-C3 | 1.500 |
| C2-C4 | 1.504 |
| C4-C5 | 1.539 |
| C5-C6 | 1.509 |
| C6=O7 | 1.204 |
| C6-O8 | 1.349 |
| C5-C9 | 1.535 |
| C9-C10 | 1.525 |
| C9-C11 | 1.524 |

| angle | value (degrees) |
| --- | --- |
| C1-C2-C3 | 122.2 |
| C1-C2-C4 | 121.2 |
| C3-C2-C4 | 116.7 |
| C2-C4-C5 | 113.3 |
| C4-C5-C6 | 107.3 |
| C4-C5-C9 | 112.9 |
| C6-C5-C9 | 109.6 |
| C5-C6-O7 | 124.9 |
| C5-C6-O8 | 112.7 |
| O7-C6-O8 | 122.4 |
| C5-C9-C10 | 110.5 |
| C5-C9-C11 | 111.5 |
| C10-C9-C11 | 109.9 |

### CP(C)[C@@H](CC1CC1)N=O

| bond | length (Å) |
| --- | --- |
| C1-P2 | 1.839 |
| P2-C3 | 1.832 |
| P2-C4 | 1.869 |
| C4-C5 | 1.523 |
| C5-C6 | 1.506 |
| C6-C7 | 1.499 |
| C7-C8 | 1.506 |
| C4-N9 | 1.465 |
| N9=O10 | 1.214 |
| C8-C6 | 1.502 |

| angle | value (degrees) |
| --- | --- |
| C1-P2-C3 | 100.2 |
| C1-P2-C4 | 102.2 |
| C3-P2-C4 | 100.8 |
| P2-C4-C5 | 111.2 |
| P2-C4-N9 | 108.7 |
| C5-C4-N9 | 109.1 |
| C4-C5-C6 | 112.1 |
| C5-C6-C7 | 119.3 |
| C5-C6-C8 | 118.7 |
| C7-C6-C8 | 60.2 |
| C6-C7-C8 | 60.0 |
| C7-C8-C6 | 59.8 |
| C4-N9-O10 | 114.1 |